Computed reaction thermochemistry (isolated molecules, 298.15 K, ±0.6 kcal/mol)

| reaction | type | ΔH (kcal/mol) | Gibbs energy of reaction (kcal/mol) | log10 K |
| --- | --- | --- | --- | --- |
| C=CC1CC(=O)N(S)C1 + ClCl = C=CC1CC(=O)N(S)C1Cl + Cl | chlorination of a saturated carbon | -32.7 | -32.0 | 23.4 |
| C=CC1CC(=O)N(S)C1 + [H][H] = CCC1CC(=O)N(S)C1 | hydrogenation of the C=C bond | -29.2 | -21.0 | 15.4 |
| C=CC1CC(=O)N(S)C1 + C=CC=C = O=C1CC(C2CC=CCC2)CN1S | Diels-Alder reaction with 1,3-butadiene | -39.3 | -24.1 | 17.6 |
| C=CC1CC(=O)N(S)C1 + C = C=C + CC1CC(=O)N(S)C1 | exchange of groups with methane | 4.8 | 4.0 | -2.9 |
| C=CC1CC(=O)N(S)C1 + Cl = O=C1CC(CCCl)CN1S | addition of hydrogen chloride to the C=C bond | -14.6 | -3.7 | 2.7 |
| C=CC1CC(=O)N(S)C1 + Cl = CC(Cl)C1CC(=O)N(S)C1 | addition of hydrogen chloride to the C=C bond | -16.5 | -6.0 | 4.4 |
| C=CC1CC(=O)N(S)C1 + Br = O=C1CC(CCBr)CN1S | addition of hydrogen bromide to the C=C bond | -16.8 | -5.7 | 4.2 |
| C=CC1CC(=O)N(S)C1 + ClCl = C=CC1(Cl)CC(=O)N(S)C1 + Cl | chlorination of a saturated carbon | -29.3 | -28.3 | 20.7 |
| NCCOC(=O)C(N)CN + C = CC(N)CN + NCCOC=O | exchange of groups with methane | 8.3 | 5.7 | -4.2 |
| NCCOC(=O)C(N)CN + C = CC(N)C(=O)OCCN + CN | exchange of groups with methane | 5.5 | 2.8 | -2.0 |
| NCCOC(=O)C(N)CN + O = NCC(N)C(=O)O + NCCO | hydrolysis of the C(=O)-O bond | 0.5 | -0.6 | 0.4 |
| NCCOC(=O)C(N)CN + ClCl = NCCOC(=O)C(N)(Cl)CN + Cl | chlorination of a saturated carbon | -34.8 | -33.8 | 24.8 |
| NCCOC(=O)C(N)CN + ClCl = NCC(Cl)OC(=O)C(N)CN + Cl | chlorination of a saturated carbon | -30.2 | -29.8 | 21.9 |
| O=C(CO)CC(F)F + O = OCC(O)(O)CC(F)F | hydration of the carbonyl group | -7.5 | 4.7 | -3.4 |
| O=C(CO)CC(F)F + C#N = N#CC(O)(CO)CC(F)F | addition of hydrogen cyanide to the carbonyl group | -10.4 | 1.2 | -0.9 |
| O=C(CO)CC(F)F + ClCl = O=C(CO)CC(F)(F)Cl + Cl | chlorination of a saturated carbon | -27.9 | -26.9 | 19.7 |
| O=C(CO)CC(F)F + [H][H] = OCC(O)CC(F)F | hydrogenation of the C=O bond | -16.3 | -7.6 | 5.6 |
| O=C(CO)CC(F)F + NO = OCC(CC(F)F)=NO + O | oxime formation | -10.3 | -8.9 | 6.5 |
| O=C(CO)CC(F)F + CO = COC(O)(CO)CC(F)F | addition of methanol to the carbonyl group | -9.7 | 4.1 | -3.0 |
| O=C(CO)CC(F)F + C = CCO + O=CCC(F)F | exchange of groups with methane | 11.1 | 8.7 | -6.4 |
| O=C(CO)CC(F)F + C = CCC(=O)CO + FCF | exchange of groups with methane | 6.7 | 4.7 | -3.4 |
| CC1CCC(Cc2ccccc2)CC1 + ClCl = CC1CCC(Cc2cccc(Cl)c2)CC1 + Cl | chlorination of the aromatic ring | -29.8 | -29.0 | 21.3 |
| CC1CCC(Cc2ccccc2)CC1 + C = CC1CCC(C)CC1 + Cc1ccccc1 | exchange of groups with methane | 3.3 | 0.7 | -0.5 |
| CC1CCC(Cc2ccccc2)CC1 + ClCl = CC1CCC(Cc2ccccc2Cl)CC1 + Cl | chlorination of the aromatic ring | -30.2 | -29.3 | 21.5 |
| CC1CCC(Cc2ccccc2)CC1 + ClCl = CC1CCC(Cc2ccccc2)C(Cl)C1 + Cl | chlorination of a saturated carbon | -32.8 | -31.7 | 23.2 |
| CC1CCC(Cc2ccccc2)CC1 + ClCl = ClCC1CCC(Cc2ccccc2)CC1 + Cl | chlorination of a saturated carbon | -28.9 | -28.2 | 20.7 |
| CC1CCC(Cc2ccccc2)CC1 + O[N+](=O)[O-] = CC1CCC(Cc2ccc([N+](=O)[O-])cc2)CC1 + O | nitration of the aromatic ring with nitric acid | -31.3 | -29.6 | 21.7 |
| CC1CCC(Cc2ccccc2)CC1 + O[N+](=O)[O-] = CC1CCC(Cc2ccccc2[N+](=O)[O-])CC1 + O | nitration of the aromatic ring with nitric acid | -27.7 | -25.8 | 18.9 |
| O=S(=O)(CS)NCO + ClCl = O=S(=O)(NCO)C(S)Cl + Cl | chlorination of a saturated carbon | -22.5 | -22.1 | 16.2 |
| O=S(=O)(CS)NCO = O=CNS(=O)(=O)CS + [H][H] | loss of hydrogen from the alcohol | 11.2 | 2.2 | -1.6 |
| O=S(=O)(CS)NCO + ClCl = O=S(=O)(CS)NC(O)Cl + Cl | chlorination of a saturated carbon | -29.1 | -28.7 | 21.0 |
| CC(CC(F)(F)F)c1ccccc1 + ClCl = CC(c1ccccc1)C(Cl)C(F)(F)F + Cl | chlorination of a saturated carbon | -24.8 | -23.9 | 17.5 |
| CC(CC(F)(F)F)c1ccccc1 + O[N+](=O)[O-] = CC(CC(F)(F)F)c1ccc([N+](=O)[O-])cc1 + O | nitration of the aromatic ring with nitric acid | -30.6 | -29.0 | 21.3 |
| CC(CC(F)(F)F)c1ccccc1 + ClCl = FC(F)(F)CC(CCl)c1ccccc1 + Cl | chlorination of a saturated carbon | -28.3 | -27.8 | 20.4 |
| CC(CC(F)(F)F)c1ccccc1 + ClCl = CC(CC(F)(F)F)c1cccc(Cl)c1 + Cl | chlorination of the aromatic ring | -29.6 | -28.9 | 21.2 |
| CC(CC(F)(F)F)c1ccccc1 + O[N+](=O)[O-] = CC(CC(F)(F)F)c1cccc([N+](=O)[O-])c1 + O | nitration of the aromatic ring with nitric acid | -30.8 | -29.1 | 21.3 |
| CC(CC(F)(F)F)c1ccccc1 + C = CCCC(F)(F)F + Cc1ccccc1 | exchange of groups with methane | 2.3 | -1.3 | 0.9 |
| CC(CC(F)(F)F)c1ccccc1 + C = CC(C)c1ccccc1 + CC(F)(F)F | exchange of groups with methane | 0.9 | -1.1 | 0.8 |
| CC(CC(F)(F)F)c1ccccc1 + ClCl = CC(CC(F)(F)F)c1ccccc1Cl + Cl | chlorination of the aromatic ring | -29.3 | -28.3 | 20.7 |
| CNC(=O)NCOC + O = CN + COCNC(=O)O | hydrolysis of the C(=O)-N bond | 4.4 | 3.5 | -2.6 |
| CNC(=O)NCOC + ClCl = CNC(=O)NCOCCl + Cl | chlorination of a saturated carbon | -29.8 | -29.2 | 21.4 |
| CNC(=O)NCOC + ClCl = COCNC(=O)NCCl + Cl | chlorination of a saturated carbon | -30.1 | -29.3 | 21.5 |
| CNC(=O)NCOC + O = CNC(=O)O + COCN | hydrolysis of the C(=O)-N bond | 2.6 | 0.8 | -0.6 |
| CP(C)[SiH2]COC(F)(F)F + ClCl = CP(C)[SiH2]C(Cl)OC(F)(F)F + Cl | chlorination of a saturated carbon | -27.2 | -26.6 | 19.5 |
| CP(C)[SiH2]COC(F)(F)F + ClCl = CP(CCl)[SiH2]COC(F)(F)F + Cl | chlorination of a saturated carbon | -26.1 | -25.0 | 18.4 |